## Bond strengths (calculated, isolated molecules, 298.15 K, machine-learned potential, ±3 kJ/mol)

### CC(C)CNC(=O)C(CO)C(C)(C)C

bond  radicals formed                                        bond dissociation enthalpy (kJ/mol)
N-H   CC(C)C[N]C(=O)C(CO)C(C)(C)C + hydrogen atom, [H]       450.9
O-H   CC(C)CNC(=O)C(C[O])C(C)(C)C + hydrogen atom, [H]       444.3
C-H   [CH2]C(C)CNC(=O)C(CO)C(C)(C)C + hydrogen atom, [H]     424.7
C-H   [CH2]C(C)(C)C(CO)C(=O)NCC(C)C + hydrogen atom, [H]     423.2
C-N   [CH2]C(C)C + CC(C)(C)C(CO)C([NH])=O                    412.7
C-H   C[C](C)CNC(=O)C(CO)C(C)(C)C + hydrogen atom, [H]       407.2
C-N   CC(C)C[NH] + CC(C)(C)C([C]=O)CO                        406.9
C-H   CC(C)CNC(=O)[C](CO)C(C)(C)C + hydrogen atom, [H]       405.3
C-O   [CH2]C(C(=O)NCC(C)C)C(C)(C)C + hydroxyl radical, [OH]  398.5
C-H   CC(C)[CH]NC(=O)C(CO)C(C)(C)C + hydrogen atom, [H]      392.3
C-H   CC(C)CNC(=O)C([CH]O)C(C)(C)C + hydrogen atom, [H]      384.0
C-C   methyl radical, [CH3] + C[CH]CNC(=O)C(CO)C(C)(C)C      372.6
C-C   CC(C)CN[C]=O + CC(C)(C)[CH]CO                          369.8
C-C   C[C](C)C(CO)C(=O)NCC(C)C + methyl radical, [CH3]       352.3
C-C   isopropyl radical, C[CH]C + [CH2]NC(=O)C(CO)C(C)(C)C   344.6
C-C   CC(C)CNC(=O)[CH]C(C)(C)C + [CH2]O                      341.0
C-C   CC(C)CNC(=O)[CH]CO + tert-butyl radical, C[C](C)C      332.6

### CC(C)CNC(=O)C(Cc1ccccc1)C(=O)O

bond  radicals formed                                            bond dissociation enthalpy (kJ/mol)
C-H   CC(C)CNC(=O)C(Cc1cc[c]cc1)C(=O)O + hydrogen atom, [H]      473.1
C-H   CC(C)CNC(=O)C(Cc1c[c]ccc1)C(=O)O + hydrogen atom, [H]      471.6
C-H   CC(C)CNC(=O)C(Cc1[c]cccc1)C(=O)O + hydrogen atom, [H]      471.5
O-H   CC(C)CNC(=O)C(Cc1ccccc1)C([O])=O + hydrogen atom, [H]      470.7
C-O   CC(C)CNC(=O)C([C]=O)Cc1ccccc1 + hydroxyl radical, [OH]     467.3
N-H   CC(C)C[N]C(=O)C(Cc1ccccc1)C(=O)O + hydrogen atom, [H]      455.5
C-C   [CH2]C(C(=O)O)C(=O)NCC(C)C + phenyl radical, [c]1ccccc1    441.5
C-N   CC(C)C[NH] + O=[C]C(Cc1ccccc1)C(=O)O                       424.6
C-N   [CH2]C(C)C + [NH]C(=O)C(Cc1ccccc1)C(=O)O                   424.4
C-H   [CH2]C(C)CNC(=O)C(Cc1ccccc1)C(=O)O + hydrogen atom, [H]    423.2
C-H   C[C](C)CNC(=O)C(Cc1ccccc1)C(=O)O + hydrogen atom, [H]      406.8
C-H   CC(C)[CH]NC(=O)C(Cc1ccccc1)C(=O)O + hydrogen atom, [H]     390.8
C-H   CC(C)CNC(=O)C([CH]c1ccccc1)C(=O)O + hydrogen atom, [H]     377.1
C-H   CC(C)CNC(=O)[C](Cc1ccccc1)C(=O)O + hydrogen atom, [H]      372.9
C-C   methyl radical, [CH3] + C[CH]CNC(=O)C(Cc1ccccc1)C(=O)O     372.2
C-C   CC(C)CNC(=O)[CH]Cc1ccccc1 + O=[C]O                         370.3
C-C   CC(C)CN[C]=O + O=C(O)[CH]Cc1ccccc1                         350.7
C-C   isopropyl radical, C[CH]C + [CH2]NC(=O)C(Cc1ccccc1)C(=O)O  348.7
C-C   CC(C)CNC(=O)[CH]C(=O)O + benzyl radical, [CH2]c1ccccc1     298.9